**Computed isomers of C7H11N3O (gas phase, 298.15 K, from a machine-learned potential, ±0.9 kJ/mol)**

isomer	ΔH relative to the lowest isomer listed (kJ/mol)
C[C@@H](C/C=N/O)c1c[nH]cn1	0
C[C@@H](C/C=N\O)c1c[nH]cn1	1